Computed positions (nm), relaxed molecules. Atoms in no particular order

atom x y z
C1 0.0266 0.2913 -0.0458
H2 0.0164 0.0107 -0.1920
C3 0.0161 0.1427 -0.0601
H4 -0.1166 -0.3256 0.0271
Cl5 0.0167 0.3491 0.1211
H6 -0.0537 0.3380 -0.1023
H7 -0.0046 0.0870 0.1428
C8 -0.0076 -0.0873 0.0096
H9 -0.0433 -0.3514 0.1878
C10 -0.0313 -0.3045 0.0910
H11 0.0595 -0.3392 0.0424
O12 0.0238 0.1089 -0.1889
H13 0.1216 0.3241 -0.0871
O14 -0.0020 -0.1341 -0.1036
C15 0.0010 0.0541 0.0405
O16 -0.0227 -0.1640 0.1176

SMILES: COC(=O)/C=C(\O)CCl


atom x y z
C1 -0.1726 -0.1595 0.0202
H2 -0.2777 -0.1735 -0.0044
O3 0.1254 -0.1846 0.1585
H4 0.2165 0.2078 0.1788
H5 0.1570 -0.2004 0.2477
H6 -0.0964 -0.0526 -0.3018
C7 -0.0959 -0.1098 -0.0986
H8 0.0956 -0.0451 -0.1689
H9 -0.2590 -0.1060 -0.2319
C10 0.0749 0.1465 0.0296
N11 0.1208 -0.0446 0.1541
H12 0.1002 -0.1851 -0.0621
C13 -0.1535 -0.0882 -0.2170
H14 -0.1652 -0.0891 0.1033
H15 0.1002 0.3328 0.1307
C16 0.0845 -0.0003 0.0388
C17 0.1130 0.2267 0.1507
H18 0.0517 0.1990 0.2363
H19 -0.1313 -0.2540 0.0556
C20 0.0524 -0.0886 -0.0789
C21 0.0323 0.2057 -0.0828
H22 0.0023 0.1495 -0.1699
H23 0.0249 0.3134 -0.0882

SMILES: C=C(C)C/C(=N\O)C(=C)C


atom x y z
H1 -0.1923 -0.1491 -0.2372
C2 0.0371 0.1977 -0.0329
O3 -0.0748 -0.0103 -0.0690
C4 -0.1760 -0.3001 -0.0890
H5 0.1994 0.3067 0.2439
H6 0.1357 0.3813 0.0168
H7 0.1363 0.0806 0.3219
C8 -0.0123 -0.1175 -0.1234
O9 -0.1500 -0.2993 0.0286
H10 -0.2493 -0.3712 -0.1305
C11 0.1442 0.2406 0.1788
H12 -0.0636 -0.2669 -0.2666
H13 0.0082 0.2280 -0.1325
H14 0.0083 -0.0713 0.1714
C15 0.1086 0.1134 0.2227
C16 -0.1128 -0.2070 -0.1901
O17 0.1053 -0.1387 -0.1168
C18 0.0371 0.0279 0.1398
C19 0.0026 0.0719 0.0130
C20 0.1083 0.2826 0.0512

SMILES: O=CCC(=O)Oc1ccccc1


atom x y z
H1 0.1206 -0.2814 0.0357
C2 -0.0607 0.0888 -0.1067
Cl3 -0.2585 -0.0565 0.1510
C4 -0.0438 -0.0261 -0.0104
C5 0.0162 -0.2511 0.0318
H6 0.1755 0.1809 -0.1689
H7 -0.0391 -0.3323 -0.0152
H8 0.1811 0.2939 -0.0315
N9 0.0054 -0.1349 -0.0541
H10 0.1811 0.1184 -0.0030
H11 -0.0912 0.1086 0.1487
O12 0.0012 0.2071 -0.0601
C13 -0.0904 0.0017 0.1304
H14 -0.1668 0.1123 -0.1163
C15 0.1422 0.1987 -0.0663
H16 -0.0299 -0.0480 0.2053
H17 -0.0212 0.0586 -0.2040
H18 -0.0216 -0.2383 0.1334

SMILES: C/N=C(\CCl)COC


atom x y z
H1 -0.0074 -0.3265 0.1694
H2 -0.2018 0.2172 0.3075
H3 0.0864 -0.1111 0.2307
H4 0.4495 -0.0161 -0.2175
H5 0.0179 0.2843 -0.1764
C6 0.1141 0.0907 -0.1898
H7 -0.0086 0.0876 0.1256
Si8 -0.1487 0.0811 0.3278
H9 -0.1596 -0.2429 0.1044
S10 0.2753 0.1438 -0.1587
H11 -0.2417 -0.0313 -0.1153
H12 0.0255 -0.0858 -0.2769
C13 0.0021 0.1787 -0.1572
H14 -0.2553 -0.0086 0.3757
C15 0.2461 -0.0880 -0.2607
H16 -0.1896 0.2181 -0.0857
H17 -0.0392 0.0856 0.4269
C18 -0.0622 -0.2354 0.1508
C19 0.1152 -0.0350 -0.2451
H20 0.2672 -0.1852 -0.3024
C21 -0.0809 0.0144 0.1642
C22 -0.1542 0.0039 -0.0605
C23 -0.0112 -0.1168 0.1838
H24 -0.0730 -0.0674 -0.0751
C25 -0.1155 0.1413 -0.1048
C26 0.3428 -0.0018 -0.2177
O27 -0.1931 0.0057 0.0768

SMILES: C=C[C@H]([SiH3])OC/C=C\c1cccs1


atom x y z
S1 0.1241 -0.0752 0.3373
H2 -0.0285 0.1120 0.3172
O3 -0.0984 0.2866 -0.0883
H4 0.0557 0.1494 -0.2289
H5 0.1845 -0.1205 0.2266
C6 0.0362 -0.0334 -0.1228
H7 -0.1006 -0.2441 -0.1957
C8 -0.0299 0.1992 -0.0445
H9 -0.2382 -0.1972 -0.0916
C10 0.0364 0.0506 0.2556
C11 -0.1304 -0.1954 -0.1033
O12 -0.0946 -0.0568 -0.1062
H13 0.1672 0.1286 -0.0926
C14 0.0649 0.1148 -0.1262
N15 0.0485 0.0685 0.1301
O16 0.1189 -0.1193 -0.1378
O17 -0.0343 0.1764 0.0905
H18 -0.0818 -0.2446 -0.0194

SMILES: COC(=O)CC(=O)O/N=C/S